## Acidities of O=C1CCC(O)CC1Cl, computed (isolated molecules, 298.15 K, from a machine-learned potential, ±2 kJ/mol)

| ion formed | atom | deprotonation enthalpy (kJ/mol) |
| --- | --- | --- |
| O=C1CCC(O)C[C-]1Cl | C | 1481 |
| O=C1[CH-]CC(O)CC1Cl | C | 1490 |
| O=C1CCC([O-])CC1Cl | O | 1495 |